## Enthalpies of isomers of C13H10ClF5N4O (calculated, gas phase, 298.15 K, machine-learned potential, ±0.3 kcal/mol)

isomer: relative enthalpy (kcal/mol)
- O/N=C/C(F)(F)c1ccc([C@@H](Cc2ncn[nH]2)C(F)(F)F)cc1Cl: 0.0
- O/N=C\C(F)(F)c1ccc([C@@H](Cc2ncn[nH]2)C(F)(F)F)cc1Cl: 4.4